Calculated deprotonation enthalpies of CS(=O)(=O)Cc1cccs1 (gas phase, 298.15 K, machine-learned potential, ±2 kJ/mol)

ion formed: atom, deprotonation enthalpy (kJ/mol)
- CS(=O)(=O)[CH-]c1cccs1: C, 1468
- [CH2-]S(=O)(=O)Cc1cccs1: C, 1518